Calculated electron affinities of radicals (isolated molecules, 298.15 K, from a machine-learned potential, ±0.02 eV)

radical	anion	electron affinity (eV)
N#C[C]1CCCC(O)N1	N#C[C-]1CCCC(O)N1	1.161
N#CC1CCCC([O])N1	N#CC1CCCC([O-])N1	2.730
N#CC1CCCC(O)[N]1	N#CC1CCCC(O)[N-]1	1.925
[NH]C(=O)CSCO	[NH-]C(=O)CSCO	3.575
NC(=O)[CH]SCO	NC(=O)[CH-]SCO	1.965
NC(=O)CSC[O]	NC(=O)CSC[O-]	3.262